# Reaction thermochemistry, calculated (gas phase, 298.15 K, ±3 kJ/mol)

reaction,heat of reaction (kJ/mol),Gibbs energy of reaction (kJ/mol)
OCc1csc(F)n1 + C (methane) = CO (methanol) + Cc1csc(F)n1,18.4,10.2
OCc1csc(F)n1 + ClCl (chlorine) = OC(Cl)c1csc(F)n1 + Cl (hydrogen chloride),-135.2,-131.6
OCc1csc(F)n1 + O[N+](=O)[O-] (nitric acid) = O=[N+]([O-])c1sc(F)nc1CO + O (water),-98.1,-89.9
OCc1csc(F)n1 + ClCl (chlorine) = OCc1nc(F)sc1Cl + Cl (hydrogen chloride),-100.6,-99.0
OCc1csc(F)n1 = O=Cc1csc(F)n1 + [H][H] (hydrogen),69.8,34.7